Conformers of CC(=O)CCc1cccc(C(C)C)c1 (computed, gas phase, atoms numbered as in the SMILES, hydrogens last, from a machine-learned potential, ±0.1 kcal/mol)

| conformer | shape | relative energy (kcal/mol) |
| --- | --- | --- |
| 1 | C1-C2-C4-C5 -117°; C2-C4-C5-C6 63°; C4-C5-C6-C7 86°; C9-C10-C11-C12 120° | 0.00 |
| 2 | C1-C2-C4-C5 -113°; C2-C4-C5-C6 61°; C4-C5-C6-C7 84°; C9-C10-C11-C12 -62° | 0.31 |
| 3 | C1-C2-C4-C5 131°; C2-C4-C5-C6 -67°; C4-C5-C6-C7 91°; C9-C10-C11-C12 -64° | 0.60 |
| 4 | C1-C2-C4-C5 180°; C2-C4-C5-C6 -180°; C4-C5-C6-C7 90°; C9-C10-C11-C12 119° | 0.65 |
| 5 | C1-C2-C4-C5 -180°; C2-C4-C5-C6 -180°; C4-C5-C6-C7 -90°; C9-C10-C11-C12 -63° | 0.68 |